**Calculated electron affinities of radicals (gas phase, 298.15 K, from a machine-learned potential, ±3 kJ/mol)**

| radical | anion | electron affinity (kJ/mol) |
| --- | --- | --- |
| CC(C)C[N]S(=O)(=O)c1cccc(C2CC2)c1 | CC(C)C[N-]S(=O)(=O)c1cccc(C2CC2)c1 | 304 |
| CC(C)C[N]S(=O)(=O)c1cccc(C(N)=O)c1 | CC(C)C[N-]S(=O)(=O)c1cccc(C(N)=O)c1 | 323 |
| CC(C)CNS(=O)(=O)c1cccc(C([NH])=O)c1 | CC(C)CNS(=O)(=O)c1cccc(C([NH-])=O)c1 | 336 |